## Electron affinities of radicals, calculated (gas phase, 298.15 K, machine-learned potential, ±0.4 kcal/mol)

radical: anion, electron affinity (kcal/mol)
CC([O])CCCl: CC([O-])CCCl, 52.7